Bond dissociation enthalpies of C=CC=CCc1ccccc1, calculated (gas phase, 298.15 K, machine-learned potential, ±0.5 kcal/mol)

{"bond": "C-C", "radicals_formed": "[CH]=C + [CH]=CCc1ccccc1", "bond_dissociation_enthalpy_kcal_per_mol": 116.5}
{"bond": "C-H", "radicals_formed": "C=CC=CCc1cc[c]cc1 + [H]", "bond_dissociation_enthalpy_kcal_per_mol": 112.8}
{"bond": "C-H", "radicals_formed": "C=CC=CCc1[c]cccc1 + [H]", "bond_dissociation_enthalpy_kcal_per_mol": 112.7}
{"bond": "C-H", "radicals_formed": "C=CC=CCc1c[c]ccc1 + [H]", "bond_dissociation_enthalpy_kcal_per_mol": 112.5}
{"bond": "C-H", "radicals_formed": "[CH]=CC=CCc1ccccc1 + [H]", "bond_dissociation_enthalpy_kcal_per_mol": 112.0}
{"bond": "C-H", "radicals_formed": "C=CC=[C]Cc1ccccc1 + [H]", "bond_dissociation_enthalpy_kcal_per_mol": 108.8}
{"bond": "C-H", "radicals_formed": "C=C[C]=CCc1ccccc1 + [H]", "bond_dissociation_enthalpy_kcal_per_mol": 102.5}
{"bond": "C-H", "radicals_formed": "C=[C]C=CCc1ccccc1 + [H]", "bond_dissociation_enthalpy_kcal_per_mol": 101.2}
{"bond": "C-C", "radicals_formed": "[CH]=CC=C + [CH2]c1ccccc1", "bond_dissociation_enthalpy_kcal_per_mol": 89.8}
{"bond": "C-C", "radicals_formed": "[CH2]C=CC=C + [c]1ccccc1", "bond_dissociation_enthalpy_kcal_per_mol": 82.9}
{"bond": "C-H", "radicals_formed": "C=CC=C[CH]c1ccccc1 + [H]", "bond_dissociation_enthalpy_kcal_per_mol": 77.6}